# Calculated proton affinities (gas phase, 298.15 K, ±0.02 eV)

## CC1(C=NO)CCC1S

{"ion_formed": "CC1(C=[NH+]O)CCC1S", "atom": "N", "proton_affinity_ev": 9.135}
{"ion_formed": "CC1(C=NO)CCC1[SH2+]", "atom": "S", "proton_affinity_ev": 8.492}
{"ion_formed": "CC1(C=N[OH2+])CCC1S", "atom": "O", "proton_affinity_ev": 8.402}

## CC(=O)C1CC(C(N)=O)CCC1=O

{"ion_formed": "CC(=[OH+])C1CC(C(N)=O)CCC1=O", "atom": "O", "proton_affinity_ev": 9.185}
{"ion_formed": "CC(=O)C1CC(C(N)=O)CCC1=[OH+]", "atom": "O", "proton_affinity_ev": 9.179}
{"ion_formed": "CC(=O)C1CC(C(N)=[OH+])CCC1=O", "atom": "O", "proton_affinity_ev": 9.109}

## CS(=O)(=O)c1ccc2c(C(F)(F)F)c[nH]c2c1

{"ion_formed": "CS(=O)(=[OH+])c1ccc2c(C(F)(F)F)c[nH]c2c1", "atom": "O", "proton_affinity_ev": 8.660}